Acidities, computed (gas phase, 298.15 K, ±0.02 eV):

C#CCOCC(F)(F)F

ion formed: atom, deprotonation enthalpy (eV)
- [C-]#CCOCC(F)(F)F: C, 15.892

C#CCOCC(N)=O

- C#CCOCC([NH-])=O: N, 15.456
- [C-]#CCOCC(N)=O: C, 15.738
- C#CCO[CH-]C(N)=O: C, 16.160

C#CCOCC=C

- [C-]#CCOCC=C: C, 16.186